**Conformers, computed (isolated molecules, atoms numbered as in the SMILES, hydrogens last, ±0.1 kcal/mol)**

**Fc1noc(OC(F)(F)F)n1**

conformer  shape                               relative energy (kcal/mol)
1          O4-C5-O6-C7 180°; C5-O6-C7-F8 -61°  0.00
2          O4-C5-O6-C7 0°; C5-O6-C7-F8 -180°   1.59

**Fc1nsc(Sc2nnsn2)n1**

conformer  shape                               relative energy (kcal/mol)
1          S4-C5-S6-C7 -1°; C5-S6-C7-N8 -178°  0.00
2          S4-C5-S6-C7 102°; C5-S6-C7-N8 174°  3.49
3          S4-C5-S6-C7 -108°; C5-S6-C7-N8 16°  3.79
4          S4-C5-S6-C7 123°; C5-S6-C7-N8 -29°  3.83

**Fc1oc(C(F)F)nc1CCn1cnnn1**

conformer  shape                                                                            relative energy (kcal/mol)
1          O3-C4-C5-F6 58°; N8-C9-C10-C11 -53°; C9-C10-C11-N12 -59°; C10-C11-N12-C13 103°   0.00
2          O3-C4-C5-F6 90°; N8-C9-C10-C11 -46°; C9-C10-C11-N12 -57°; C10-C11-N12-C13 102°   1.00
3          O3-C4-C5-F6 82°; N8-C9-C10-C11 47°; C9-C10-C11-N12 59°; C10-C11-N12-C13 -100°    1.25
4          O3-C4-C5-F6 56°; N8-C9-C10-C11 -63°; C9-C10-C11-N12 177°; C10-C11-N12-C13 -106°  1.26
5          O3-C4-C5-F6 -55°; N8-C9-C10-C11 -65°; C9-C10-C11-N12 -64°; C10-C11-N12-C13 -91°  1.30

**Fc1onc(Cc2cccc(Nc3ccncn3)c2)c1S**

conformer  shape                                                                                               relative energy (kcal/mol)
1          N4-C5-C6-C7 -117°; C5-C6-C7-C8 55°; C10-C11-N12-C13 -139°; C11-N12-C13-C14 3°; C5-C20-S21-H32 -77°  0.00
2          N4-C5-C6-C7 105°; C5-C6-C7-C8 120°; C10-C11-N12-C13 -146°; C11-N12-C13-C14 7°; C5-C20-S21-H32 74°   0.03
3          N4-C5-C6-C7 111°; C5-C6-C7-C8 133°; C10-C11-N12-C13 149°; C11-N12-C13-C14 -12°; C5-C20-S21-H32 74°  0.42
4          N4-C5-C6-C7 107°; C5-C6-C7-C8 120°; C10-C11-N12-C13 -39°; C11-N12-C13-C14 -8°; C5-C20-S21-H32 73°   0.50
5          N4-C5-C6-C7 110°; C5-C6-C7-C8 -62°; C10-C11-N12-C13 -39°; C11-N12-C13-C14 -7°; C5-C20-S21-H32 77°   0.63

**Fc1sccc1OC(F)(F)F**

conformer  shape                                relative energy (kcal/mol)
1          C5-C6-O7-C8 0°; C6-O7-C8-F9 -180°    0.00
2          C5-C6-O7-C8 -180°; C6-O7-C8-F9 180°  0.74

**Fc1snc(Br)c1OC(F)(F)F**

conformer  shape                                relative energy (kcal/mol)
1          C5-C7-O8-C9 99°; C7-O8-C9-F10 63°    0.00
2          C5-C7-O8-C9 -180°; C7-O8-C9-F10 61°  1.80